Conformers of C[C@@]12C[C@@H]1C[C@H](C(=O)N[C@H]1CCCCN1)CCN2 (computed, isolated molecules, atoms numbered as in the SMILES, hydrogens last, ±0.1 kcal/mol)

conformer,shape,relative energy (kcal/mol)
1,C5-C6-C7-O8 -73°; C6-C7-N9-C10 174°; C7-N9-C10-C11 72°; N9 on C10 equatorial,0.00
2,C5-C6-C7-O8 -33°; C6-C7-N9-C10 165°; C7-N9-C10-C11 74°; N9 on C10 equatorial,0.22
3,C5-C6-C7-O8 -30°; C6-C7-N9-C10 -17°; C7-N9-C10-C11 168°; N9 on C10 equatorial,0.92
4,C5-C6-C7-O8 150°; C6-C7-N9-C10 173°; C7-N9-C10-C11 73°; N9 on C10 equatorial,1.50